**Electron affinities of radicals, calculated (isolated molecules, 298.15 K, ±0.5 kcal/mol)**

{"radical": "NC(=O)C1=C[N]C=N1", "anion": "NC(=O)c1c[n-]cn1", "electron_affinity_kcal_per_mol": 73.8}
{"radical": "[CH2]S(=O)(=O)C=CN(C)C", "anion": "[CH2-]S(=O)(=O)C=CN(C)C", "electron_affinity_kcal_per_mol": 45.1}
{"radical": "[O]B(O)C1CCNCO1", "anion": "[O-]B(O)C1CCNCO1", "electron_affinity_kcal_per_mol": 73.6}
{"radical": "OB(O)C1CC[N]CO1", "anion": "OB(O)C1CC[N-]CO1", "electron_affinity_kcal_per_mol": 33.3}
{"radical": "CSC[C](C)C(C)=O", "anion": "CSC[C-](C)C(C)=O", "electron_affinity_kcal_per_mol": 41.0}
{"radical": "[CH2]C(=O)C(C)CSC", "anion": "[CH2-]C(=O)C(C)CSC", "electron_affinity_kcal_per_mol": 49.4}
{"radical": "O=C[C]1CCCC1", "anion": "O=C[C-]1CCCC1", "electron_affinity_kcal_per_mol": 33.8}